Computed effects of one substituent (gas phase, 298.15 K, from a machine-learned potential, ±0.5 kcal/mol)

Bond dissociation enthalpy

substituent,molecule,product,bond dissociation enthalpy (kcal/mol)
ethynyl,C#CC1CN(C(C)C)CCO1,C#C[C]1CN(C(C)C)CCO1 + [H],86.6
methylthio,CSC1CN(C(C)C)CCO1,CS[C]1CN(C(C)C)CCO1 + [H],92.8
cyclopropyl,CC(C)N1CCOC(C2CC2)C1,CC(C)N1CCO[C](C2CC2)C1 + [H],95.7
isopropyl,CC(C)C1CN(C(C)C)CCO1,CC(C)[C]1CN(C(C)C)CCO1 + [H],96.1
trifluoromethyl,CC(C)N1CCOC(C(F)(F)F)C1,CC(C)N1CCO[C](C(F)(F)F)C1 + [H],96.5
chloro,CC(C)N1CCOC(Cl)C1,CC(C)N1CCO[C](Cl)C1 + [H],96.8
bromo,CC(C)N1CCOC(Br)C1,CC(C)N1CCO[C](Br)C1 + [H],98.0
acetoxy,CC(=O)OC1CN(C(C)C)CCO1,CC(=O)O[C]1CN(C(C)C)CCO1 + [H],99.2

substituent,molecule,product,bond dissociation enthalpy (kcal/mol)
4-nitrophenyl,CC(C)CC(=N)OCc1ccc([N+](=O)[O-])cc1,CC(C)[CH]C(=N)OCc1ccc([N+](=O)[O-])cc1 + [H],93.0
vinyl,C=CCOC(=N)CC(C)C,C=CCOC(=N)[CH]C(C)C + [H],93.1
H,COC(=N)CC(C)C,COC(=N)[CH]C(C)C + [H],93.3
isopropenyl,C=C(C)COC(=N)CC(C)C,C=C(C)COC(=N)[CH]C(C)C + [H],93.3
propargyl,C#CCCOC(=N)CC(C)C,C#CCCOC(=N)[CH]C(C)C + [H],93.7
methyl,CCOC(=N)CC(C)C,CCOC(=N)[CH]C(C)C + [H],93.7
4-methylphenyl,Cc1ccc(COC(=N)CC(C)C)cc1,Cc1ccc(COC(=N)[CH]C(C)C)cc1 + [H],97.2

Hydrogenation of the C=O bond with [H][H]

substituent,molecule,product,reaction enthalpy (kcal/mol)
bromo,CC(=O)CCC(=O)Br,CC(O)CCC(=O)Br,-13.7
amino,CC(=O)CCC(N)=O,CC(O)CCC(N)=O,-13.7
dimethylamino,CC(=O)CCC(=O)N(C)C,CC(O)CCC(=O)N(C)C,-13.4
hydroxy,CC(=O)CCC(=O)O,CC(O)CCC(=O)O,-13.3
methoxy,COC(=O)CCC(C)=O,COC(=O)CCC(C)O,-13.1
acetoxy,CC(=O)CCC(=O)OC(C)=O,CC(=O)OC(=O)CCC(C)O,-11.5